Reaction energies (calculated, isolated molecules, 298.15 K, ±0.7 kcal/mol):

{"reaction": "NC(=O)c1c[nH]c2cc(S)ccc12 + ClCl = NC(=O)c1c[nH]c2cc(S)c(Cl)cc12 + Cl", "delta_h_kcal_per_mol": -28.6}
{"reaction": "NC(=O)c1c[nH]c2cc(S)ccc12 + O[N+](=O)[O-] = NC(=O)c1c([N+](=O)[O-])[nH]c2cc(S)ccc12 + O", "delta_h_kcal_per_mol": -27.9}
{"reaction": "NC(=O)c1c[nH]c2cc(S)ccc12 + O = N + O=C(O)c1c[nH]c2cc(S)ccc12", "delta_h_kcal_per_mol": -1.2}
{"reaction": "NC(=O)c1c[nH]c2cc(S)ccc12 + ClCl = NC(=O)c1c(Cl)[nH]c2cc(S)ccc12 + Cl", "delta_h_kcal_per_mol": -27.5}
{"reaction": "NC(=O)c1c[nH]c2cc(S)ccc12 + O[N+](=O)[O-] = NC(=O)c1c[nH]c2cc(S)cc([N+](=O)[O-])c12 + O", "delta_h_kcal_per_mol": -24.6}
{"reaction": "NC(=O)c1c[nH]c2cc(S)ccc12 + C = Cc1c[nH]c2cc(S)ccc12 + NC=O", "delta_h_kcal_per_mol": 9.5}
{"reaction": "C=Cc1cnc(C2CC2)cn1 + O = CC(O)c1cnc(C2CC2)cn1", "delta_h_kcal_per_mol": -10.6}
{"reaction": "C=Cc1cnc(C2CC2)cn1 + [H][H] = C=Cc1cnc(CCC)cn1", "delta_h_kcal_per_mol": -34.2}
{"reaction": "C=Cc1cnc(C2CC2)cn1 + C = C=C + Cc1cnc(C2CC2)cn1", "delta_h_kcal_per_mol": 6.8}
{"reaction": "C=Cc1cnc(C2CC2)cn1 + ClCl = C=Cc1ncc(C2CC2)nc1Cl + Cl", "delta_h_kcal_per_mol": -30.0}
{"reaction": "C=Cc1cnc(C2CC2)cn1 + Br = BrCCc1cnc(C2CC2)cn1", "delta_h_kcal_per_mol": -13.4}
{"reaction": "C=Cc1cnc(C2CC2)cn1 + BrBr = BrCC(Br)c1cnc(C2CC2)cn1", "delta_h_kcal_per_mol": -26.4}
{"reaction": "C=Cc1cnc(C2CC2)cn1 + O = OCCc1cnc(C2CC2)cn1", "delta_h_kcal_per_mol": -8.7}
{"reaction": "C=Cc1cnc(C2CC2)cn1 + [H][H] = C=Cc1cnc(C(C)C)cn1", "delta_h_kcal_per_mol": -35.6}
{"reaction": "CC(CCN)OC(=O)CBr + O = CC(O)CCN + O=C(O)CBr", "delta_h_kcal_per_mol": 2.5}
{"reaction": "CC(CCN)OC(=O)CBr + Cl = CC(CCN)OC(=O)CCl + Br", "delta_h_kcal_per_mol": 1.2}
{"reaction": "CC(CCN)OC(=O)CBr + C = CC(CCN)OC=O + CCBr", "delta_h_kcal_per_mol": 3.5}
{"reaction": "CC(CCN)OC(=O)CBr + C = CCCN + CCOC(=O)CBr", "delta_h_kcal_per_mol": 6.7}
{"reaction": "CC(CCN)OC(=O)CBr + N = CC(CCN)OC(=O)CN + Br", "delta_h_kcal_per_mol": 0.5}
{"reaction": "CC(CCN)OC(=O)CBr + ClCl = CC(Cl)(CCN)OC(=O)CBr + Cl", "delta_h_kcal_per_mol": -28.6}
{"reaction": "CC(CCN)OC(=O)CBr + ClCl = NCCC(CCl)OC(=O)CBr + Cl", "delta_h_kcal_per_mol": -27.4}
{"reaction": "NC(C(=O)NCOc1ccccc1)C1CC1 + O[N+](=O)[O-] = NC(C(=O)NCOc1ccccc1[N+](=O)[O-])C1CC1 + O", "delta_h_kcal_per_mol": -26.5}
{"reaction": "NC(C(=O)NCOc1ccccc1)C1CC1 + C = CC(N)C1CC1 + O=CNCOc1ccccc1", "delta_h_kcal_per_mol": 11.4}
{"reaction": "NC(C(=O)NCOc1ccccc1)C1CC1 + C = CC1CC1 + NCC(=O)NCOc1ccccc1", "delta_h_kcal_per_mol": 4.9}
{"reaction": "NC(C(=O)NCOc1ccccc1)C1CC1 + ClCl = NC(Cl)(C(=O)NCOc1ccccc1)C1CC1 + Cl", "delta_h_kcal_per_mol": -32.4}
{"reaction": "NC(C(=O)NCOc1ccccc1)C1CC1 + [H][H] = CC(C)C(N)C(=O)NCOc1ccccc1", "delta_h_kcal_per_mol": -36.9}
{"reaction": "NC(C(=O)NCOc1ccccc1)C1CC1 + O = NC(C(=O)O)C1CC1 + NCOc1ccccc1", "delta_h_kcal_per_mol": 5.7}
{"reaction": "NC(C(=O)NCOc1ccccc1)C1CC1 + ClCl = NC(C(=O)NCOc1cccc(Cl)c1)C1CC1 + Cl", "delta_h_kcal_per_mol": -31.4}
{"reaction": "NC(C(=O)NCOc1ccccc1)C1CC1 + O[N+](=O)[O-] = NC(C(=O)NCOc1ccc([N+](=O)[O-])cc1)C1CC1 + O", "delta_h_kcal_per_mol": -32.1}